Geometry (computed, isolated molecules, Å, at the energy minimum):

C/C(=C/c1ccncc1)c1ccco1, C12H11NO:

25
C/C(=C/c1ccncc1)c1ccco1
H 2.8232 2.6202 0.2421
N 1.1765 3.6483 -0.4347
H -0.4966 0.6272 1.6491
H -2.0306 -2.8731 -0.7301
C -0.2449 -1.3243 0.7185
H -0.4103 -3.3600 -1.1848
H 1.9432 0.3707 -0.2877
C -0.6021 2.3102 -1.3431
H -1.5808 2.2851 -1.8028
C 0.1389 -1.1192 2.9146
C -0.0260 3.5275 -1.0000
C 0.3421 -2.4048 2.5347
H -0.8886 -0.2280 -2.4639
C -0.4908 -0.1736 -1.4567
C -0.5912 -1.2804 -0.6984
C 1.8426 2.5117 -0.2033
O 0.1066 -2.5544 1.2075
C 1.3516 1.2491 -0.5012
H 0.6400 -3.2921 3.0614
C 0.0868 1.1276 -1.0779
H 0.2458 -0.7229 3.9081
C -0.2473 -0.4150 1.7347
H -0.5570 4.4514 -1.1903
C -1.1399 -2.5561 -1.2730
H -1.3913 -2.4253 -2.3226

Rotational constants (GHz): 1.303, 0.464, 0.375

CC(=O)/C(C)=C/Br, C5H7BrO:

14
CC(=O)/C(C)=C/Br
C -0.2250 0.4403 1.8887
C -0.3131 0.1525 -2.0314
H -0.0053 1.5052 1.9459
H 0.7395 0.2815 -2.2805
H -1.2926 0.3319 2.0733
H -0.9189 0.7579 -2.6975
H 1.1868 -1.4068 -0.7382
C 0.9704 -1.0644 0.2599
O -1.3710 1.4901 -0.3813
C 0.1117 -0.0751 0.5286
H 0.3303 -0.0860 2.6587
H -0.5641 -0.8988 -2.1672
Br 1.9377 -2.0205 1.5552
C -0.5863 0.5923 -0.6141

Rotational constants (GHz): 4.278, 0.782, 0.667

CC(=O)/C(C)=C\Br, C5H7BrO:

14
CC(=O)/C(C)=C\Br
H -0.0203 0.8563 2.3637
C 0.2886 -0.0396 0.4900
C -0.0301 -0.3315 -0.9452
C 1.5242 -0.7372 0.9917
H -1.1807 -0.0486 -2.6855
H -2.1350 0.0034 -1.1818
C -0.3765 0.7412 1.3517
C -1.1982 0.2928 -1.6550
H 1.4088 -1.8157 0.9020
Br -1.9467 1.7469 1.1038
H -1.1430 1.3792 -1.6165
H 1.7206 -0.4824 2.0303
H 2.3847 -0.4616 0.3852
O 0.7036 -1.1031 -1.5344

Rotational constants (GHz): 3.286, 0.995, 0.771

CC(=O)/C(C)=C/C(F)(F)F, C6H7F3O:

17
CC(=O)/C(C)=C/C(F)(F)F
C 1.7119 -0.1491 -0.7549
H -1.4465 0.7321 0.4719
C -0.0363 -1.5369 0.4345
H 1.7580 -0.8805 -1.5600
H 1.9500 0.8331 -1.1469
H -2.1858 -1.4654 0.4186
F 0.8846 2.7570 0.0620
C -1.3756 -1.7080 1.1051
C -0.4832 0.8344 -0.0032
F 0.0105 2.2404 -1.8344
H -1.4619 -1.0505 1.9695
O 0.7356 -2.4674 0.3268
H 2.4694 -0.4410 -0.0294
H -1.4679 -2.7405 1.4242
C -0.1964 2.2139 -0.5118
C 0.3616 -0.1972 -0.1144
F -1.2280 3.0257 -0.2577

Rotational constants (GHz): 2.488, 0.755, 0.650